# Calculated proton affinities (isolated molecules, 298.15 K, from a machine-learned potential, ±0.5 kcal/mol)

## COC(C)CC=O

{"ion_formed": "C[OH+]C(C)CC=O", "atom": "O", "proton_affinity_kcal_per_mol": 207.7}

## COC(CC=O)CCO

{"ion_formed": "COC(CC=O)CC[OH2+]", "atom": "O", "proton_affinity_kcal_per_mol": 213.0}
{"ion_formed": "C[OH+]C(CC=O)CCO", "atom": "O", "proton_affinity_kcal_per_mol": 211.4}
{"ion_formed": "COC(CC=[OH+])CCO", "atom": "O", "proton_affinity_kcal_per_mol": 209.2}

## COCC(C)CC=O

{"ion_formed": "C[OH+]CC(C)CC=O", "atom": "O", "proton_affinity_kcal_per_mol": 213.5}

## COCC(CC=O)OC

{"ion_formed": "COC(CC=O)C[OH+]C", "atom": "O", "proton_affinity_kcal_per_mol": 213.9}
{"ion_formed": "COCC(CC=[OH+])OC", "atom": "O", "proton_affinity_kcal_per_mol": 212.8}
{"ion_formed": "COCC(CC=O)[OH+]C", "atom": "O", "proton_affinity_kcal_per_mol": 211.2}

## COCC(CC=O)SC

{"ion_formed": "C[OH+]CC(CC=O)SC", "atom": "O", "proton_affinity_kcal_per_mol": 211.9}
{"ion_formed": "COCC(CC=O)[SH+]C", "atom": "S", "proton_affinity_kcal_per_mol": 204.5}

## CS(=O)(=O)CCCC=O

{"ion_formed": "CS(=O)(=[OH+])CCCC=O", "atom": "O", "proton_affinity_kcal_per_mol": 206.7}
{"ion_formed": "CS(=O)(=O)CCCC=[OH+]", "atom": "O", "proton_affinity_kcal_per_mol": 206.5}

## CSCC(C)CC=O

{"ion_formed": "C[SH+]CC(C)CC=O", "atom": "S", "proton_affinity_kcal_per_mol": 207.0}
{"ion_formed": "CSCC(C)CC=[OH+]", "atom": "O", "proton_affinity_kcal_per_mol": 203.9}

## N#CC(CCl)CC=O

{"ion_formed": "[NH+]#CC(CCl)CC=O", "atom": "N", "proton_affinity_kcal_per_mol": 189.2}
{"ion_formed": "N#CC(CCl)CC=[OH+]", "atom": "O", "proton_affinity_kcal_per_mol": 186.1}

## N#CCCC(F)CC=O

{"ion_formed": "N#CCCC(F)CC=[OH+]", "atom": "O", "proton_affinity_kcal_per_mol": 195.5}
{"ion_formed": "[NH+]#CCCC(F)CC=O", "atom": "N", "proton_affinity_kcal_per_mol": 192.4}

## N#CCCCCC=O

{"ion_formed": "N#CCCCCC=[OH+]", "atom": "O", "proton_affinity_kcal_per_mol": 198.5}
{"ion_formed": "[NH+]#CCCCCC=O", "atom": "N", "proton_affinity_kcal_per_mol": 192.5}

## NC(=O)CCCC=O

{"ion_formed": "NC(=[OH+])CCCC=O", "atom": "O", "proton_affinity_kcal_per_mol": 221.8}

## NC(CCl)CC=O

{"ion_formed": "[NH3+]C(CCl)CC=O", "atom": "N", "proton_affinity_kcal_per_mol": 220.2}